Proton affinities of COCC(C)Br, computed (isolated molecules, 298.15 K, ±1.8 kJ/mol)

ion formed: atom, proton affinity (kJ/mol)
C[OH+]CC(C)Br: O, 817.5